Calculated conformers (isolated molecules, atoms numbered as in the SMILES, hydrogens last, from a machine-learned potential, ±0.4 kJ/mol):

**O=C(Oc1cccc2c[nH]cc12)[C@@H]1CNc2ccccc21**

conformer,shape,relative energy (kJ/mol)
1,O1-C2-O3-C4 6°; C2-O3-C4-C5 -111°; O1-C2-C13-C14 12°,0.0
2,O1-C2-O3-C4 13°; C2-O3-C4-C5 -108°; O1-C2-C13-C14 4°,0.5
3,O1-C2-O3-C4 3°; C2-O3-C4-C5 51°; O1-C2-C13-C14 10°,5.4
4,O1-C2-O3-C4 4°; C2-O3-C4-C5 33°; O1-C2-C13-C14 7°,6.0

**O=C(Oc1ncccn1)[C@@H]1CCC[C@@]1(Cl)C(=O)c1ncsn1**

conformer,shape,relative energy (kJ/mol)
1,O1-C2-O3-C4 0°; C2-O3-C4-N5 98°; O1-C2-C10-C11 -3°; C13-C14-C16-O17 92°; C14-C16-C18-N19 42°,0.0
2,O1-C2-O3-C4 1°; C2-O3-C4-N5 -87°; O1-C2-C10-C11 41°; C13-C14-C16-O17 108°; C14-C16-C18-N19 -148°,1.9
3,O1-C2-O3-C4 -1°; C2-O3-C4-N5 -88°; O1-C2-C10-C11 139°; C13-C14-C16-O17 98°; C14-C16-C18-N19 -150°,3.0
4,O1-C2-O3-C4 3°; C2-O3-C4-N5 -96°; O1-C2-C10-C11 139°; C13-C14-C16-O17 97°; C14-C16-C18-N19 -148°,3.0
5,O1-C2-O3-C4 1°; C2-O3-C4-N5 92°; O1-C2-C10-C11 -4°; C13-C14-C16-O17 99°; C14-C16-C18-N19 -149°,3.5